Calculated electron affinities of radicals (isolated molecules, 298.15 K, machine-learned potential, ±0.02 eV)

| radical | anion | electron affinity (eV) |
| --- | --- | --- |
| C=C[C]1CC(CN)CCC1=O | C=C[C-]1CC(CN)CCC1=O | 1.889 |
| C=CC1CC(C[NH])CCC1=O | C=CC1CC(C[NH-])CCC1=O | 1.071 |
| C=CC1CC(CN)C[CH]C1=O | C=CC1CC(CN)C[CH-]C1=O | 1.862 |
| C=C[C]1CC(CO)CCC1=O | C=C[C-]1CC(CO)CCC1=O | 1.901 |
| C=CC1CC(C[O])CCC1=O | C=CC1CC(C[O-])CCC1=O | 2.222 |
| C=CC1CC(CO)C[CH]C1=O | C=CC1CC(CO)C[CH-]C1=O | 1.852 |
| C=C[C]1CC(Cc2ccccc2)CCC1=O | C=C[C-]1CC(Cc2ccccc2)CCC1=O | 1.863 |
| C=CC1CC(Cc2ccccc2)C[CH]C1=O | C=CC1CC(Cc2ccccc2)C[CH-]C1=O | 1.854 |
| C=C[C]1CC(N)CCC1=O | C=C[C-]1CC(N)CCC1=O | 1.864 |
| C=CC1CC([NH])CCC1=O | C=CC1CC([NH-])CCC1=O | 1.409 |
| C=CC1CC(N)C[CH]C1=O | C=CC1CC(N)C[CH-]C1=O | 1.842 |
| C=C[C]1CC(OC)CCC1=O | C=C[C-]1CC(OC)CCC1=O | 1.907 |
| C=CC1CC(OC)C[CH]C1=O | C=CC1CC(OC)C[CH-]C1=O | 1.831 |
| C=C[C]1CC(c2ccccc2)CCC1=O | C=C[C-]1CC(c2ccccc2)CCC1=O | 1.918 |
| C=CC1CC(c2ccccc2)C[CH]C1=O | C=CC1CC(c2ccccc2)C[CH-]C1=O | 1.887 |
| C=CC1C[CH]C(=O)C(Br)C1 | C=CC1C[CH-]C(=O)C(Br)C1 | 2.115 |
| C=CC1CCC(=O)[C](Br)C1 | C=CC1CCC(=O)[C-](Br)C1 | 2.057 |
| C=CC1C[CH]C(=O)C(C#N)C1 | C=CC1C[CH-]C(=O)C(C#N)C1 | 2.218 |
| C=CC1CCC(=O)[C](C#N)C1 | C=CC1CCC(=O)[C-](C#N)C1 | 2.668 |